Isomers, computed (isolated molecules, 298.15 K, ±0.2 kcal/mol)

**C7H16N2O2S**

isomer                      enthalpy above the lowest of these (kcal/mol)
CO/C(C[S@@](C)=O)=N\CN(C)C  2.9
CO/C(C[S@@](C)=O)=N/CN(C)C  0.0

**C8H8BrN**

isomer              enthalpy above the lowest of these (kcal/mol)
N/C=C/c1cccc(Br)c1  0.2
N/C=C\c1cccc(Br)c1  0.0

**C13H24O2**

isomer                              enthalpy above the lowest of these (kcal/mol)
CCO[C@@H]1CCOC[C@H]2CCCC[C@@H]2C1   3.1
CCO[C@@H]1CCOC[C@@H]2CCCC[C@@H]2C1  2.2
CCO[C@@H]1CCOC[C@H]2CCCC[C@H]2C1    2.0
CCO[C@@H]1CCOC[C@@H]2CCCC[C@H]2C1   0.0

**C8H18OSi**

isomer                enthalpy above the lowest of these (kcal/mol)
CC/C=C\OC[Si](C)(C)C  1.2
CC/C=C/OC[Si](C)(C)C  0.0